**Computed bond dissociation enthalpies (gas phase, 298.15 K, ±0.019 eV)**

C=CCC[SiH2]CF

bond,radicals formed,bond dissociation enthalpy (eV)
C-C,allyl radical ([CH2]C=C) + [CH2][SiH2]CF,3.123
C-H,C=C[CH]C[SiH2]CF + hydrogen atom ([H]),3.590
C-Si,C=CCC[SiH2] + [CH2]F,3.647
C-Si,[CH2]CC=C + FC[SiH2],3.806
Si-H,C=CCC[SiH]CF + hydrogen atom ([H]),4.027
C-H,C=CCC[SiH2][CH]F + hydrogen atom ([H]),4.105
C-C,vinyl radical ([CH]=C) + [CH2]C[SiH2]CF,4.239
C-H,C=CC[CH][SiH2]CF + hydrogen atom ([H]),4.242
C-F,[CH2][SiH2]CCC=C + fluorine atom ([F]),4.531
C-H,C=[C]CC[SiH2]CF + hydrogen atom ([H]),4.675
C-H,[CH]=CCC[SiH2]CF + hydrogen atom ([H]),4.824

C#CCNCC#C

bond,radicals formed,bond dissociation enthalpy (eV)
C-N,C#C[CH2] + C#CC[NH],3.095
C-H,C#C[CH]NCC#C + hydrogen atom ([H]),3.544
N-H,C#CC[N]CC#C + hydrogen atom ([H]),4.224
C-C,[C]#C + C#CCN[CH2],5.070
C-H,[C]#CCNCC#C + hydrogen atom ([H]),5.755